Calculated geometry (isolated molecules, Å, at the energy minimum)

27
C10H11NO4S
C 1.248 0.713 1.314
O 1.804 0.795 -1.481
C -2.446 0.180 -3.645
C 0.730 0.708 2.601
H -3.350 0.524 -4.140
H -1.625 0.092 -4.353
C -0.579 0.596 -1.789
O -0.284 0.552 5.106
O -0.808 -1.537 4.876
C 1.842 -0.467 -0.836
H -0.757 -0.313 -1.233
N -0.335 -0.487 4.467
C 0.215 -0.476 3.105
H 2.900 -0.718 -0.779
H 1.647 1.625 0.895
S -2.004 1.430 -2.431
H 0.700 -2.528 0.484
H 1.343 -1.216 -1.457
H 0.661 2.153 -2.453
H -0.222 -2.545 2.799
C 0.599 1.209 -1.928
C 1.244 -0.451 0.548
O -1.520 2.604 -3.192
H 0.718 1.597 3.211
C 0.196 -1.649 2.368
H -2.632 -0.765 -3.137
C 0.714 -1.625 1.081

Structure: C[S@](=O)/C=C/OCc1ccc([N+](=O)[O-])cc1

22
C8H10O2S2
H -0.352 -1.823 1.966
C 1.526 2.679 -0.315
O 4.067 2.295 0.302
H 1.555 3.750 -0.124
H 3.232 -0.152 -0.384
C -0.672 -0.825 1.658
H 1.825 2.465 -1.339
S 2.721 1.916 0.794
H -3.532 -0.017 -2.297
H 0.539 2.275 -0.097
O 0.469 0.016 1.469
C -1.760 -2.062 -0.310
C -2.583 -1.807 -1.442
H -2.897 -2.560 -2.147
C 1.416 -0.491 0.643
H 1.283 -1.518 0.323
C -1.506 -0.938 0.427
C 2.453 0.247 0.249
H -1.218 -0.366 2.478
H -1.374 -3.035 -0.046
S -2.267 0.440 -0.266
C -2.928 -0.490 -1.542

Structure: C[S@](=O)/C=C\OCc1cccs1

15
C4H7BrO2S
H -2.450 -0.440 -1.421
C -1.842 -0.089 -0.601
S 1.245 0.620 0.502
H 0.545 -1.600 0.992
O -0.806 -0.942 -0.363
H -1.538 1.455 0.861
H 1.478 -0.501 -1.584
C 2.151 -0.276 -0.758
O 2.051 0.581 1.747
C -2.118 1.035 0.058
H 2.962 0.364 -1.094
C -0.008 -0.691 0.763
Br -3.623 2.051 -0.423
H 2.547 -1.186 -0.310
H -0.594 -0.381 1.630

Structure: C[S@](=O)CO/C=C/Br